**Conformers (computed, isolated molecules, atoms numbered as in the SMILES, hydrogens last, from a machine-learned potential, ±0.1 kcal/mol)**

**CS(=O)(=O)CC(=S)OCO**

| conformer | shape | ΔE (kcal/mol) |
| --- | --- | --- |
| 1 | C1-S2-C5-C6 -77°; S2-C5-C6-S7 89°; C5-C6-O8-C9 173°; C6-O8-C9-O10 74°; O8-C9-O10-H18 -77° | 0.00 |
| 2 | C1-S2-C5-C6 -74°; S2-C5-C6-S7 89°; C5-C6-O8-C9 -179°; C6-O8-C9-O10 -71°; O8-C9-O10-H18 77° | 0.88 |
| 3 | C1-S2-C5-C6 81°; S2-C5-C6-S7 113°; C5-C6-O8-C9 175°; C6-O8-C9-O10 73°; O8-C9-O10-H18 -78° | 0.93 |
| 4 | C1-S2-C5-C6 -77°; S2-C5-C6-S7 91°; C5-C6-O8-C9 172°; C6-O8-C9-O10 -177°; O8-C9-O10-H18 69° | 2.14 |
| 5 | C1-S2-C5-C6 -180°; S2-C5-C6-S7 98°; C5-C6-O8-C9 174°; C6-O8-C9-O10 73°; O8-C9-O10-H18 -77° | 2.76 |

**CC(=O)OC#CCC=O**

| conformer | shape | ΔE (kcal/mol) |
| --- | --- | --- |
| 1 | C1-C2-O4-C5 -180°; C6-C7-C8-O9 137° | 0.00 |
| 2 | C1-C2-O4-C5 -179°; C6-C7-C8-O9 140° | 0.01 |
| 3 | C1-C2-O4-C5 -179°; C6-C7-C8-O9 141° | 0.01 |
| 4 | C1-C2-O4-C5 0°; C6-C7-C8-O9 0° | 1.78 |
| 5 | C1-C2-O4-C5 0°; C6-C7-C8-O9 -132° | 2.69 |

**C[C@@H](CN(C)C)OC(=O)CC(F)(F)F**

| conformer | shape | ΔE (kcal/mol) |
| --- | --- | --- |
| 1 | C1-C2-C3-N4 177°; C2-C3-N4-C5 74°; C1-C2-O7-C8 142°; C2-O7-C8-O9 -11°; O7-C8-C10-C11 170° | 0.00 |
| 2 | C1-C2-C3-N4 178°; C2-C3-N4-C5 -164°; C1-C2-O7-C8 139°; C2-O7-C8-O9 -7°; O7-C8-C10-C11 22° | 0.33 |
| 3 | C1-C2-C3-N4 178°; C2-C3-N4-C5 73°; C1-C2-O7-C8 138°; C2-O7-C8-O9 -5°; O7-C8-C10-C11 83° | 0.34 |
| 4 | C1-C2-C3-N4 -69°; C2-C3-N4-C5 160°; C1-C2-O7-C8 155°; C2-O7-C8-O9 -5°; O7-C8-C10-C11 -87° | 0.90 |
| 5 | C1-C2-C3-N4 -73°; C2-C3-N4-C5 -81°; C1-C2-O7-C8 154°; C2-O7-C8-O9 0°; O7-C8-C10-C11 -174° | 0.97 |

**C#COC(=O)c1cc(B(O)O)cc([Si](C)(C)C)c1B(O)O**

| conformer | shape | ΔE (kcal/mol) |
| --- | --- | --- |
| 1 | C2-O3-C4-O5 1°; O3-C4-C6-C7 11°; C7-C8-B9-O10 0°; C8-B9-O10-H24 0°; C8-B9-O11-H25 180° | 0.00 |
| 2 | C2-O3-C4-O5 0°; O3-C4-C6-C7 -8°; C7-C8-B9-O10 178°; C8-B9-O10-H24 0°; C8-B9-O11-H25 179° | 2.43 |
| 3 | C2-O3-C4-O5 7°; O3-C4-C6-C7 -159°; C7-C8-B9-O10 -156°; C8-B9-O10-H24 5°; C8-B9-O11-H25 4° | 4.12 |
| 4 | C2-O3-C4-O5 4°; O3-C4-C6-C7 -163°; C7-C8-B9-O10 0°; C8-B9-O10-H24 180°; C8-B9-O11-H25 -180° | 4.49 |
| 5 | C2-O3-C4-O5 0°; O3-C4-C6-C7 5°; C7-C8-B9-O10 -154°; C8-B9-O10-H24 5°; C8-B9-O11-H25 4° | 4.95 |

**NC(=O)[C@@H](CNc1ccc(CCO)cc1)S(=O)(=O)c1nnsn1**

| conformer | shape | ΔE (kcal/mol) |
| --- | --- | --- |
| 1 | H24-N1-C2-O3 -9°; N1-C2-C4-C5 -176°; C2-C4-C5-N6 -180°; C4-C5-N6-C7 68°; C5-N6-C7-C8 -170°; hydrogen bond N1-H···O17 2.00 Å | 0.00 |
| 2 | H24-N1-C2-O3 -11°; N1-C2-C4-C5 -178°; C2-C4-C5-N6 61°; C4-C5-N6-C7 139°; C5-N6-C7-C8 150°; hydrogen bond N1-H···O18 2.04 Å; hydrogen bond N6-H···O3 2.29 Å | 0.76 |
| 3 | H24-N1-C2-O3 -166°; N1-C2-C4-C5 -174°; C2-C4-C5-N6 174°; C4-C5-N6-C7 84°; C5-N6-C7-C8 -11°; hydrogen bond N1-H···O18 2.00 Å | 2.87 |
| 4 | H24-N1-C2-O3 -11°; N1-C2-C4-C5 164°; C2-C4-C5-N6 -161°; C4-C5-N6-C7 60°; C5-N6-C7-C8 27° | 3.49 |
| 5 | H24-N1-C2-O3 -10°; N1-C2-C4-C5 171°; C2-C4-C5-N6 -62°; C4-C5-N6-C7 -170°; C5-N6-C7-C8 -166°; hydrogen bond N1-H···O18 2.19 Å; hydrogen bond N6-H···O3 2.23 Å | 4.51 |

**CP(C)C[C@@H](N)CN**

| conformer | shape | ΔE (kcal/mol) |
| --- | --- | --- |
| 1 | C1-P2-C4-C5 -179°; P2-C4-C5-N6 62°; C4-C5-N6-H18 57°; C4-C5-C7-N8 176°; C5-C7-N8-H22 45° | 0.00 |
| 2 | C1-P2-C4-C5 -179°; P2-C4-C5-N6 66°; C4-C5-N6-H18 -50°; C4-C5-C7-N8 -177°; C5-C7-N8-H22 64° | 0.17 |
| 3 | C1-P2-C4-C5 -79°; P2-C4-C5-N6 168°; C4-C5-N6-H18 51°; C4-C5-C7-N8 -70°; C5-C7-N8-H22 -85° | 0.82 |
| 4 | C1-P2-C4-C5 -175°; P2-C4-C5-N6 171°; C4-C5-N6-H18 -63°; C4-C5-C7-N8 175°; C5-C7-N8-H22 -72° | 0.85 |
| 5 | C1-P2-C4-C5 162°; P2-C4-C5-N6 59°; C4-C5-N6-H18 -178°; C4-C5-C7-N8 -176°; C5-C7-N8-H22 91° | 1.07 |